Computed bond dissociation enthalpies of CC(C)CN(C)C(=O)CS(C)(=O)=O (isolated molecules, 298.15 K, ±2 kJ/mol)

bond	radicals formed	bond dissociation enthalpy (kJ/mol)
C-C	[CH3] + C[CH]CN(C)C(=O)CS(C)(=O)=O	367.8
C-C	C[CH]C + [CH2]N(C)C(=O)CS(C)(=O)=O	341.7
C-N	[CH2]C(C)C + C[N]C(=O)CS(C)(=O)=O	383.3
C-N	CC(C)C[N]C(=O)CS(C)(=O)=O + [CH3]	382.1
C-N	C[N]CC(C)C + CS(=O)(=O)C[C]=O	398.5
C-C	CC(C)CN(C)[C]=O + [CH2]S(C)(=O)=O	370.5
C-S	[CH2]C(=O)N(C)CC(C)C + C[S](=O)=O	289.8
C-S	CC(C)CN(C)C(=O)C[S](=O)=O + [CH3]	311.6
C-H	[CH2]C(C)CN(C)C(=O)CS(C)(=O)=O + [H]	423.4
C-H	C[C](C)CN(C)C(=O)CS(C)(=O)=O + [H]	402.4
C-H	CC(C)[CH]N(C)C(=O)CS(C)(=O)=O + [H]	397.5
C-H	[CH2]N(CC(C)C)C(=O)CS(C)(=O)=O + [H]	387.2
C-H	CC(C)CN(C)C(=O)[CH]S(C)(=O)=O + [H]	419.7
C-H	[CH2]S(=O)(=O)CC(=O)N(C)CC(C)C + [H]	435.2